Bond lengths and angles of C=C[C@@H](O/C=C\C(F)F)B(O)O (computed, gas phase, atoms numbered as in the SMILES, hydrogens last)

bond,length (Å)
C1=C2,1.331
C2-C3,1.495
C3-O4,1.448
O4-C5,1.356
C5=C6,1.332
C6-C7,1.481
C7-F8,1.362
C7-F9,1.366
C3-B10,1.593
B10-O11,1.355
B10-O12,1.354

angle,value (degrees)
C1-C2-C3,123.6
C2-C3-O4,110.7
C2-C3-B10,114.1
O4-C3-B10,106.0
C3-O4-C5,114.9
O4-C5-C6,122.5
C5-C6-C7,123.0
C6-C7-F8,109.9
C6-C7-F9,110.9
F8-C7-F9,106.1
C3-B10-O11,121.0
C3-B10-O12,118.1
O11-B10-O12,120.9